# Bond dissociation enthalpy by substituent (computed, gas phase, 298.15 K, ±0.6 kcal/mol)

{"substituent": "H", "molecule": "c1ccc(Cc2cccnc2)cc1", "product": "[c]1ncccc1Cc1ccccc1 + [H]", "bond_dissociation_enthalpy_kcal_per_mol": 106.8}
{"substituent": "isopropyl", "molecule": "CC(C)c1ccncc1Cc1ccccc1", "product": "CC(C)c1ccn[c]c1Cc1ccccc1 + [H]", "bond_dissociation_enthalpy_kcal_per_mol": 106.8}
{"substituent": "ethyl", "molecule": "CCc1ccncc1Cc1ccccc1", "product": "CCc1ccn[c]c1Cc1ccccc1 + [H]", "bond_dissociation_enthalpy_kcal_per_mol": 106.9}
{"substituent": "aminomethyl", "molecule": "NCc1ccncc1Cc1ccccc1", "product": "NCc1ccn[c]c1Cc1ccccc1 + [H]", "bond_dissociation_enthalpy_kcal_per_mol": 106.9}
{"substituent": "dimethylamino", "molecule": "CN(C)c1ccncc1Cc1ccccc1", "product": "CN(C)c1ccn[c]c1Cc1ccccc1 + [H]", "bond_dissociation_enthalpy_kcal_per_mol": 106.9}
{"substituent": "hydroxymethyl", "molecule": "OCc1ccncc1Cc1ccccc1", "product": "OCc1ccn[c]c1Cc1ccccc1 + [H]", "bond_dissociation_enthalpy_kcal_per_mol": 106.9}
{"substituent": "hydroxy", "molecule": "Oc1ccncc1Cc1ccccc1", "product": "Oc1ccn[c]c1Cc1ccccc1 + [H]", "bond_dissociation_enthalpy_kcal_per_mol": 106.9}
{"substituent": "mercapto", "molecule": "Sc1ccncc1Cc1ccccc1", "product": "Sc1ccn[c]c1Cc1ccccc1 + [H]", "bond_dissociation_enthalpy_kcal_per_mol": 107.0}
{"substituent": "tert-butyl", "molecule": "CC(C)(C)c1ccncc1Cc1ccccc1", "product": "CC(C)(C)c1ccn[c]c1Cc1ccccc1 + [H]", "bond_dissociation_enthalpy_kcal_per_mol": 107.0}
{"substituent": "acetamido", "molecule": "CC(=O)Nc1ccncc1Cc1ccccc1", "product": "CC(=O)Nc1ccn[c]c1Cc1ccccc1 + [H]", "bond_dissociation_enthalpy_kcal_per_mol": 107.0}
{"substituent": "amino", "molecule": "Nc1ccncc1Cc1ccccc1", "product": "Nc1ccn[c]c1Cc1ccccc1 + [H]", "bond_dissociation_enthalpy_kcal_per_mol": 107.1}
{"substituent": "methyl", "molecule": "Cc1ccncc1Cc1ccccc1", "product": "Cc1ccn[c]c1Cc1ccccc1 + [H]", "bond_dissociation_enthalpy_kcal_per_mol": 107.1}
{"substituent": "bromo", "molecule": "Brc1ccncc1Cc1ccccc1", "product": "Brc1ccn[c]c1Cc1ccccc1 + [H]", "bond_dissociation_enthalpy_kcal_per_mol": 107.1}
{"substituent": "cyclopropyl", "molecule": "c1ccc(Cc2cnccc2C2CC2)cc1", "product": "[c]1nccc(C2CC2)c1Cc1ccccc1 + [H]", "bond_dissociation_enthalpy_kcal_per_mol": 107.2}
{"substituent": "vinyl", "molecule": "C=Cc1ccncc1Cc1ccccc1", "product": "C=Cc1ccn[c]c1Cc1ccccc1 + [H]", "bond_dissociation_enthalpy_kcal_per_mol": 107.2}
{"substituent": "chloro", "molecule": "Clc1ccncc1Cc1ccccc1", "product": "Clc1ccn[c]c1Cc1ccccc1 + [H]", "bond_dissociation_enthalpy_kcal_per_mol": 107.2}
{"substituent": "acetyl", "molecule": "CC(=O)c1ccncc1Cc1ccccc1", "product": "CC(=O)c1ccn[c]c1Cc1ccccc1 + [H]", "bond_dissociation_enthalpy_kcal_per_mol": 107.3}
{"substituent": "methylthio", "molecule": "CSc1ccncc1Cc1ccccc1", "product": "CSc1ccn[c]c1Cc1ccccc1 + [H]", "bond_dissociation_enthalpy_kcal_per_mol": 107.3}
{"substituent": "ethynyl", "molecule": "C#Cc1ccncc1Cc1ccccc1", "product": "C#Cc1ccn[c]c1Cc1ccccc1 + [H]", "bond_dissociation_enthalpy_kcal_per_mol": 107.3}
{"substituent": "acetoxy", "molecule": "CC(=O)Oc1ccncc1Cc1ccccc1", "product": "CC(=O)Oc1ccn[c]c1Cc1ccccc1 + [H]", "bond_dissociation_enthalpy_kcal_per_mol": 107.4}
{"substituent": "methylsulfonyl", "molecule": "CS(=O)(=O)c1ccncc1Cc1ccccc1", "product": "CS(=O)(=O)c1ccn[c]c1Cc1ccccc1 + [H]", "bond_dissociation_enthalpy_kcal_per_mol": 107.4}
{"substituent": "carbamoyl", "molecule": "NC(=O)c1ccncc1Cc1ccccc1", "product": "NC(=O)c1ccn[c]c1Cc1ccccc1 + [H]", "bond_dissociation_enthalpy_kcal_per_mol": 107.4}
{"substituent": "fluoro", "molecule": "Fc1ccncc1Cc1ccccc1", "product": "Fc1ccn[c]c1Cc1ccccc1 + [H]", "bond_dissociation_enthalpy_kcal_per_mol": 107.5}
{"substituent": "methoxycarbonyl", "molecule": "COC(=O)c1ccncc1Cc1ccccc1", "product": "COC(=O)c1ccn[c]c1Cc1ccccc1 + [H]", "bond_dissociation_enthalpy_kcal_per_mol": 107.5}
{"substituent": "formyl", "molecule": "O=Cc1ccncc1Cc1ccccc1", "product": "O=Cc1ccn[c]c1Cc1ccccc1 + [H]", "bond_dissociation_enthalpy_kcal_per_mol": 107.5}
{"substituent": "cyano", "molecule": "N#Cc1ccncc1Cc1ccccc1", "product": "N#Cc1ccn[c]c1Cc1ccccc1 + [H]", "bond_dissociation_enthalpy_kcal_per_mol": 107.6}
{"substituent": "methoxy", "molecule": "COc1ccncc1Cc1ccccc1", "product": "COc1ccn[c]c1Cc1ccccc1 + [H]", "bond_dissociation_enthalpy_kcal_per_mol": 107.6}
{"substituent": "carboxy", "molecule": "O=C(O)c1ccncc1Cc1ccccc1", "product": "O=C(O)c1ccn[c]c1Cc1ccccc1 + [H]", "bond_dissociation_enthalpy_kcal_per_mol": 107.6}
{"substituent": "trifluoromethyl", "molecule": "FC(F)(F)c1ccncc1Cc1ccccc1", "product": "FC(F)(F)c1ccn[c]c1Cc1ccccc1 + [H]", "bond_dissociation_enthalpy_kcal_per_mol": 107.7}
{"substituent": "nitro", "molecule": "O=[N+]([O-])c1ccncc1Cc1ccccc1", "product": "O=[N+]([O-])c1ccn[c]c1Cc1ccccc1 + [H]", "bond_dissociation_enthalpy_kcal_per_mol": 107.9}

{"substituent": "tert-butyl", "molecule": "CC(C)(C)c1ccc(C#N)cn1", "product": "CC(C)(C)c1ccc(C#N)[c]n1 + [H]", "bond_dissociation_enthalpy_kcal_per_mol": 107.7}
{"substituent": "dimethylamino", "molecule": "CN(C)c1ccc(C#N)cn1", "product": "CN(C)c1ccc(C#N)[c]n1 + [H]", "bond_dissociation_enthalpy_kcal_per_mol": 107.8}
{"substituent": "benzyl", "molecule": "N#Cc1ccc(Cc2ccccc2)nc1", "product": "N#Cc1[c]nc(Cc2ccccc2)cc1 + [H]", "bond_dissociation_enthalpy_kcal_per_mol": 107.9}
{"substituent": "isopropyl", "molecule": "CC(C)c1ccc(C#N)cn1", "product": "CC(C)c1ccc(C#N)[c]n1 + [H]", "bond_dissociation_enthalpy_kcal_per_mol": 108.0}
{"substituent": "vinyl", "molecule": "C=Cc1ccc(C#N)cn1", "product": "C=Cc1ccc(C#N)[c]n1 + [H]", "bond_dissociation_enthalpy_kcal_per_mol": 108.1}
{"substituent": "ethyl", "molecule": "CCc1ccc(C#N)cn1", "product": "CCc1ccc(C#N)[c]n1 + [H]", "bond_dissociation_enthalpy_kcal_per_mol": 108.2}
{"substituent": "phenyl", "molecule": "N#Cc1ccc(-c2ccccc2)nc1", "product": "N#Cc1[c]nc(-c2ccccc2)cc1 + [H]", "bond_dissociation_enthalpy_kcal_per_mol": 108.2}
{"substituent": "cyclopropyl", "molecule": "N#Cc1ccc(C2CC2)nc1", "product": "N#Cc1[c]nc(C2CC2)cc1 + [H]", "bond_dissociation_enthalpy_kcal_per_mol": 108.2}
{"substituent": "aminomethyl", "molecule": "N#Cc1ccc(CN)nc1", "product": "N#Cc1[c]nc(CN)cc1 + [H]", "bond_dissociation_enthalpy_kcal_per_mol": 108.3}
{"substituent": "H", "molecule": "N#Cc1cccnc1", "product": "N#Cc1[c]nccc1 + [H]", "bond_dissociation_enthalpy_kcal_per_mol": 108.7}
{"substituent": "ethynyl", "molecule": "C#Cc1ccc(C#N)cn1", "product": "C#Cc1ccc(C#N)[c]n1 + [H]", "bond_dissociation_enthalpy_kcal_per_mol": 108.7}
{"substituent": "amino", "molecule": "N#Cc1ccc(N)nc1", "product": "N#Cc1[c]nc(N)cc1 + [H]", "bond_dissociation_enthalpy_kcal_per_mol": 108.7}
{"substituent": "methoxycarbonyl", "molecule": "COC(=O)c1ccc(C#N)cn1", "product": "COC(=O)c1ccc(C#N)[c]n1 + [H]", "bond_dissociation_enthalpy_kcal_per_mol": 108.8}
{"substituent": "methylthio", "molecule": "CSc1ccc(C#N)cn1", "product": "CSc1ccc(C#N)[c]n1 + [H]", "bond_dissociation_enthalpy_kcal_per_mol": 108.9}
{"substituent": "acetyl", "molecule": "CC(=O)c1ccc(C#N)cn1", "product": "CC(=O)c1ccc(C#N)[c]n1 + [H]", "bond_dissociation_enthalpy_kcal_per_mol": 109.1}
{"substituent": "mercapto", "molecule": "N#Cc1ccc(S)nc1", "product": "N#Cc1[c]nc(S)cc1 + [H]", "bond_dissociation_enthalpy_kcal_per_mol": 109.2}
{"substituent": "methoxy", "molecule": "COc1ccc(C#N)cn1", "product": "COc1ccc(C#N)[c]n1 + [H]", "bond_dissociation_enthalpy_kcal_per_mol": 109.2}
{"substituent": "acetamido", "molecule": "CC(=O)Nc1ccc(C#N)cn1", "product": "CC(=O)Nc1ccc(C#N)[c]n1 + [H]", "bond_dissociation_enthalpy_kcal_per_mol": 109.3}
{"substituent": "formyl", "molecule": "N#Cc1ccc(C=O)nc1", "product": "N#Cc1[c]nc(C=O)cc1 + [H]", "bond_dissociation_enthalpy_kcal_per_mol": 109.5}
{"substituent": "acetoxy", "molecule": "CC(=O)Oc1ccc(C#N)cn1", "product": "CC(=O)Oc1ccc(C#N)[c]n1 + [H]", "bond_dissociation_enthalpy_kcal_per_mol": 109.6}
{"substituent": "hydroxymethyl", "molecule": "N#Cc1ccc(CO)nc1", "product": "N#Cc1[c]nc(CO)cc1 + [H]", "bond_dissociation_enthalpy_kcal_per_mol": 109.6}
{"substituent": "carbamoyl", "molecule": "N#Cc1ccc(C(N)=O)nc1", "product": "N#Cc1[c]nc(C(N)=O)cc1 + [H]", "bond_dissociation_enthalpy_kcal_per_mol": 109.6}
{"substituent": "trifluoromethyl", "molecule": "N#Cc1ccc(C(F)(F)F)nc1", "product": "N#Cc1[c]nc(C(F)(F)F)cc1 + [H]", "bond_dissociation_enthalpy_kcal_per_mol": 109.6}
{"substituent": "chloro", "molecule": "N#Cc1ccc(Cl)nc1", "product": "N#Cc1[c]nc(Cl)cc1 + [H]", "bond_dissociation_enthalpy_kcal_per_mol": 109.7}
{"substituent": "bromo", "molecule": "N#Cc1ccc(Br)nc1", "product": "N#Cc1[c]nc(Br)cc1 + [H]", "bond_dissociation_enthalpy_kcal_per_mol": 109.7}
{"substituent": "cyano", "molecule": "N#Cc1ccc(C#N)nc1", "product": "N#Cc1[c]nc(C#N)cc1 + [H]", "bond_dissociation_enthalpy_kcal_per_mol": 109.7}
{"substituent": "hydroxy", "molecule": "N#Cc1ccc(O)nc1", "product": "N#Cc1[c]nc(O)cc1 + [H]", "bond_dissociation_enthalpy_kcal_per_mol": 109.9}
{"substituent": "methylsulfonyl", "molecule": "CS(=O)(=O)c1ccc(C#N)cn1", "product": "CS(=O)(=O)c1ccc(C#N)[c]n1 + [H]", "bond_dissociation_enthalpy_kcal_per_mol": 110.0}
{"substituent": "fluoro", "molecule": "N#Cc1ccc(F)nc1", "product": "N#Cc1[c]nc(F)cc1 + [H]", "bond_dissociation_enthalpy_kcal_per_mol": 110.2}
{"substituent": "nitro", "molecule": "N#Cc1ccc([N+](=O)[O-])nc1", "product": "N#Cc1[c]nc([N+](=O)[O-])cc1 + [H]", "bond_dissociation_enthalpy_kcal_per_mol": 110.3}
{"substituent": "carboxy", "molecule": "N#Cc1ccc(C(=O)O)nc1", "product": "N#Cc1[c]nc(C(=O)O)cc1 + [H]", "bond_dissociation_enthalpy_kcal_per_mol": 110.6}

{"substituent": "nitro", "molecule": "O=[N+]([O-])CNS(=O)(=O)c1cccc([N+](=O)[O-])c1", "product": "O=[N+]([O-])CN[S](=O)=O + O=[N+]([O-])c1c[c]ccc1", "bond_dissociation_enthalpy_kcal_per_mol": 85.3}
{"substituent": "cyano", "molecule": "N#Cc1cccc(S(=O)(=O)NC[N+](=O)[O-])c1", "product": "N#Cc1c[c]ccc1 + O=[N+]([O-])CN[S](=O)=O", "bond_dissociation_enthalpy_kcal_per_mol": 85.4}
{"substituent": "trifluoromethyl", "molecule": "O=[N+]([O-])CNS(=O)(=O)c1cccc(C(F)(F)F)c1", "product": "O=[N+]([O-])CN[S](=O)=O + FC(F)(F)c1c[c]ccc1", "bond_dissociation_enthalpy_kcal_per_mol": 86.0}
{"substituent": "bromo", "molecule": "O=[N+]([O-])CNS(=O)(=O)c1cccc(Br)c1", "product": "O=[N+]([O-])CN[S](=O)=O + Brc1c[c]ccc1", "bond_dissociation_enthalpy_kcal_per_mol": 86.0}
{"substituent": "formyl", "molecule": "O=Cc1cccc(S(=O)(=O)NC[N+](=O)[O-])c1", "product": "O=Cc1c[c]ccc1 + O=[N+]([O-])CN[S](=O)=O", "bond_dissociation_enthalpy_kcal_per_mol": 86.0}
{"substituent": "chloro", "molecule": "O=[N+]([O-])CNS(=O)(=O)c1cccc(Cl)c1", "product": "O=[N+]([O-])CN[S](=O)=O + Clc1c[c]ccc1", "bond_dissociation_enthalpy_kcal_per_mol": 86.1}
{"substituent": "fluoro", "molecule": "O=[N+]([O-])CNS(=O)(=O)c1cccc(F)c1", "product": "O=[N+]([O-])CN[S](=O)=O + Fc1c[c]ccc1", "bond_dissociation_enthalpy_kcal_per_mol": 86.2}
{"substituent": "methylsulfonyl", "molecule": "CS(=O)(=O)c1cccc(S(=O)(=O)NC[N+](=O)[O-])c1", "product": "CS(=O)(=O)c1c[c]ccc1 + O=[N+]([O-])CN[S](=O)=O", "bond_dissociation_enthalpy_kcal_per_mol": 86.2}
{"substituent": "carboxy", "molecule": "O=C(O)c1cccc(S(=O)(=O)NC[N+](=O)[O-])c1", "product": "O=C(O)c1c[c]ccc1 + O=[N+]([O-])CN[S](=O)=O", "bond_dissociation_enthalpy_kcal_per_mol": 86.4}
{"substituent": "ethynyl", "molecule": "C#Cc1cccc(S(=O)(=O)NC[N+](=O)[O-])c1", "product": "C#Cc1c[c]ccc1 + O=[N+]([O-])CN[S](=O)=O", "bond_dissociation_enthalpy_kcal_per_mol": 86.5}
{"substituent": "acetyl", "molecule": "CC(=O)c1cccc(S(=O)(=O)NC[N+](=O)[O-])c1", "product": "CC(=O)c1c[c]ccc1 + O=[N+]([O-])CN[S](=O)=O", "bond_dissociation_enthalpy_kcal_per_mol": 86.6}
{"substituent": "mercapto", "molecule": "O=[N+]([O-])CNS(=O)(=O)c1cccc(S)c1", "product": "O=[N+]([O-])CN[S](=O)=O + Sc1c[c]ccc1", "bond_dissociation_enthalpy_kcal_per_mol": 86.7}
{"substituent": "methoxycarbonyl", "molecule": "COC(=O)c1cccc(S(=O)(=O)NC[N+](=O)[O-])c1", "product": "COC(=O)c1c[c]ccc1 + O=[N+]([O-])CN[S](=O)=O", "bond_dissociation_enthalpy_kcal_per_mol": 86.8}
{"substituent": "acetoxy", "molecule": "CC(=O)Oc1cccc(S(=O)(=O)NC[N+](=O)[O-])c1", "product": "CC(=O)Oc1c[c]ccc1 + O=[N+]([O-])CN[S](=O)=O", "bond_dissociation_enthalpy_kcal_per_mol": 86.9}
{"substituent": "H", "molecule": "O=[N+]([O-])CNS(=O)(=O)c1ccccc1", "product": "O=[N+]([O-])CN[S](=O)=O + [c]1ccccc1", "bond_dissociation_enthalpy_kcal_per_mol": 87.1}
{"substituent": "hydroxy", "molecule": "O=[N+]([O-])CNS(=O)(=O)c1cccc(O)c1", "product": "O=[N+]([O-])CN[S](=O)=O + Oc1c[c]ccc1", "bond_dissociation_enthalpy_kcal_per_mol": 87.2}
{"substituent": "acetamido", "molecule": "CC(=O)Nc1cccc(S(=O)(=O)NC[N+](=O)[O-])c1", "product": "CC(=O)Nc1c[c]ccc1 + O=[N+]([O-])CN[S](=O)=O", "bond_dissociation_enthalpy_kcal_per_mol": 87.3}
{"substituent": "vinyl", "molecule": "C=Cc1cccc(S(=O)(=O)NC[N+](=O)[O-])c1", "product": "C=Cc1c[c]ccc1 + O=[N+]([O-])CN[S](=O)=O", "bond_dissociation_enthalpy_kcal_per_mol": 87.5}
{"substituent": "cyclopropyl", "molecule": "O=[N+]([O-])CNS(=O)(=O)c1cccc(C2CC2)c1", "product": "O=[N+]([O-])CN[S](=O)=O + [c]1cccc(C2CC2)c1", "bond_dissociation_enthalpy_kcal_per_mol": 87.6}
{"substituent": "methyl", "molecule": "Cc1cccc(S(=O)(=O)NC[N+](=O)[O-])c1", "product": "Cc1c[c]ccc1 + O=[N+]([O-])CN[S](=O)=O", "bond_dissociation_enthalpy_kcal_per_mol": 87.8}
{"substituent": "methylthio", "molecule": "CSc1cccc(S(=O)(=O)NC[N+](=O)[O-])c1", "product": "CSc1c[c]ccc1 + O=[N+]([O-])CN[S](=O)=O", "bond_dissociation_enthalpy_kcal_per_mol": 88.0}
{"substituent": "methoxy", "molecule": "COc1cccc(S(=O)(=O)NC[N+](=O)[O-])c1", "product": "COc1c[c]ccc1 + O=[N+]([O-])CN[S](=O)=O", "bond_dissociation_enthalpy_kcal_per_mol": 88.1}
{"substituent": "amino", "molecule": "Nc1cccc(S(=O)(=O)NC[N+](=O)[O-])c1", "product": "Nc1c[c]ccc1 + O=[N+]([O-])CN[S](=O)=O", "bond_dissociation_enthalpy_kcal_per_mol": 88.2}
{"substituent": "ethyl", "molecule": "CCc1cccc(S(=O)(=O)NC[N+](=O)[O-])c1", "product": "CCc1c[c]ccc1 + O=[N+]([O-])CN[S](=O)=O", "bond_dissociation_enthalpy_kcal_per_mol": 88.3}
{"substituent": "isopropyl", "molecule": "CC(C)c1cccc(S(=O)(=O)NC[N+](=O)[O-])c1", "product": "CC(C)c1c[c]ccc1 + O=[N+]([O-])CN[S](=O)=O", "bond_dissociation_enthalpy_kcal_per_mol": 88.3}
{"substituent": "carbamoyl", "molecule": "NC(=O)c1cccc(S(=O)(=O)NC[N+](=O)[O-])c1", "product": "NC(=O)c1c[c]ccc1 + O=[N+]([O-])CN[S](=O)=O", "bond_dissociation_enthalpy_kcal_per_mol": 88.5}
{"substituent": "aminomethyl", "molecule": "NCc1cccc(S(=O)(=O)NC[N+](=O)[O-])c1", "product": "NCc1c[c]ccc1 + O=[N+]([O-])CN[S](=O)=O", "bond_dissociation_enthalpy_kcal_per_mol": 88.6}
{"substituent": "hydroxymethyl", "molecule": "O=[N+]([O-])CNS(=O)(=O)c1cccc(CO)c1", "product": "O=[N+]([O-])CN[S](=O)=O + OCc1c[c]ccc1", "bond_dissociation_enthalpy_kcal_per_mol": 88.7}
{"substituent": "tert-butyl", "molecule": "CC(C)(C)c1cccc(S(=O)(=O)NC[N+](=O)[O-])c1", "product": "CC(C)(C)c1c[c]ccc1 + O=[N+]([O-])CN[S](=O)=O", "bond_dissociation_enthalpy_kcal_per_mol": 88.9}
{"substituent": "dimethylamino", "molecule": "CN(C)c1cccc(S(=O)(=O)NC[N+](=O)[O-])c1", "product": "CN(C)c1c[c]ccc1 + O=[N+]([O-])CN[S](=O)=O", "bond_dissociation_enthalpy_kcal_per_mol": 89.1}